Conformers (computed, gas phase, atoms numbered as in the SMILES, hydrogens last, from a machine-learned potential, ±0.1 kcal/mol)

**C#CCCO/C=C/SC**

| conformer | shape | relative energy (kcal/mol) |
| --- | --- | --- |
| 1 | C2-C3-C4-O5 67°; C3-C4-O5-C6 -180°; C4-O5-C6-C7 -1°; C6-C7-S8-C9 -116° | 0.00 |
| 2 | C2-C3-C4-O5 179°; C3-C4-O5-C6 -80°; C4-O5-C6-C7 -2°; C6-C7-S8-C9 -117° | 0.08 |
| 3 | C2-C3-C4-O5 -65°; C3-C4-O5-C6 -78°; C4-O5-C6-C7 -3°; C6-C7-S8-C9 -118° | 1.09 |
| 4 | C2-C3-C4-O5 -179°; C3-C4-O5-C6 -173°; C4-O5-C6-C7 -164°; C6-C7-S8-C9 -120° | 1.10 |
| 5 | C2-C3-C4-O5 180°; C3-C4-O5-C6 -180°; C4-O5-C6-C7 0°; C6-C7-S8-C9 179° | 1.82 |

19
C#CCCO/C=C/SC conformer 1, 0.00 kcal/mol
C -3.057 0.983 -2.514
C -2.894 0.211 -1.603
C -2.676 -0.733 -0.510
C -1.244 -0.732 -0.011
O -1.007 0.520 0.607
C 0.229 0.713 1.113
C 1.250 -0.154 1.122
S 2.727 0.270 1.968
C 3.885 0.327 0.584
H -3.205 1.668 -3.311
H -3.339 -0.495 0.321
H -2.924 -1.741 -0.847
H -1.099 -1.533 0.718
H -0.545 -0.876 -0.838
H 0.323 1.693 1.558
H 1.183 -1.141 0.686
H 4.864 0.553 1.000
H 3.928 -0.636 0.080
H 3.601 1.104 -0.121

19
C#CCCO/C=C/SC conformer 2, 0.08 kcal/mol
C -0.505 -3.768 1.058
C 0.125 -2.775 0.797
C 0.870 -1.577 0.425
C 0.789 -1.337 -1.081
O 1.486 -0.158 -1.451
C 0.858 1.021 -1.252
C -0.373 1.233 -0.768
S -1.028 2.858 -0.767
C -1.224 3.122 1.008
H -1.056 -4.641 1.306
H 0.474 -0.715 0.960
H 1.916 -1.684 0.709
H -0.249 -1.284 -1.412
H 1.281 -2.148 -1.612
H 1.480 1.849 -1.564
H -1.020 0.431 -0.436
H -1.698 4.093 1.134
H -1.867 2.358 1.439
H -0.258 3.121 1.506

19
C#CCCO/C=C/SC conformer 3, 1.09 kcal/mol
C 3.067 1.668 -1.615
C 2.078 1.669 -0.929
C 0.893 1.666 -0.074
C 1.136 0.951 1.251
O 1.401 -0.432 1.073
C 0.347 -1.242 0.842
C -0.955 -0.925 0.802
S -2.144 -2.206 0.670
C -2.895 -1.792 -0.918
H 3.937 1.663 -2.223
H 0.597 2.695 0.141
H 0.064 1.196 -0.603
H 0.282 1.084 1.917
H 2.024 1.351 1.731
H 0.669 -2.265 0.705
H -1.319 0.086 0.926
H -3.702 -2.503 -1.081
H -3.311 -0.787 -0.895
H -2.168 -1.877 -1.722

19
C#CCCO/C=C/SC conformer 4, 1.10 kcal/mol
C 4.520 -0.103 -2.005
C 3.374 0.264 -1.939
C 1.983 0.690 -1.818
C 1.375 0.202 -0.517
O 0.025 0.648 -0.496
C -0.617 0.411 0.674
C -1.948 0.469 0.766
S -2.727 0.385 2.330
C -3.745 -1.087 2.096
H 5.531 -0.420 -2.076
H 1.919 1.777 -1.857
H 1.399 0.299 -2.652
H 1.918 0.612 0.337
H 1.411 -0.888 -0.463
H 0.008 0.215 1.539
H -2.551 0.656 -0.114
H -4.342 -1.206 2.998
H -4.411 -0.959 1.245
H -3.122 -1.965 1.953

**C1CCNSCC1**

| conformer | shape | relative energy (kcal/mol) |
| --- | --- | --- |
| 1 | differs in other angles | 0.00 |
| 2 | differs in other angles | 0.83 |
| 3 | differs in other angles | 1.25 |
| 4 | differs in other angles | 2.16 |
| 5 | differs in other angles | 3.45 |

18
C1CCNSCC1 conformer 1, 0.00 kcal/mol
C 1.083 0.036 -0.677
C 1.046 0.577 0.758
C -0.145 1.474 1.074
N -1.376 0.958 0.479
S -1.760 -0.671 0.780
C -1.109 -1.346 -0.759
C 0.410 -1.328 -0.857
H 2.127 -0.079 -0.974
H 0.640 0.764 -1.361
H 1.061 -0.263 1.454
H 1.947 1.159 0.958
H 0.013 2.461 0.635
H -0.219 1.599 2.160
H -2.176 1.545 0.664
H -1.564 -0.774 -1.568
H -1.480 -2.371 -0.813
H 0.682 -1.725 -1.839
H 0.820 -2.017 -0.115

18
C1CCNSCC1 conformer 2, 0.83 kcal/mol
C 0.980 -0.625 0.534
C -0.402 -1.201 0.827
C -1.526 -0.180 0.900
N -1.745 0.589 -0.317
S -0.855 1.974 -0.597
C 0.872 1.471 -0.960
C 1.145 -0.022 -0.865
H 1.706 -1.431 0.652
H 1.232 0.129 1.285
H -0.373 -1.742 1.776
H -0.646 -1.940 0.057
H -1.331 0.544 1.692
H -2.460 -0.691 1.145
H -1.907 0.026 -1.138
H 1.109 1.825 -1.963
H 1.511 2.003 -0.253
H 2.174 -0.169 -1.198
H 0.517 -0.562 -1.578

18
C1CCNSCC1 conformer 3, 1.25 kcal/mol
C 0.773 1.025 0.222
C -0.485 1.305 -0.606
C -0.987 0.156 -1.467
N -1.135 -1.074 -0.684
S 0.301 -1.978 -0.545
C 0.886 -1.421 1.072
C 0.553 0.038 1.375
H 1.100 1.977 0.642
H 1.582 0.675 -0.424
H -1.283 1.602 0.080
H -0.298 2.157 -1.264
H -1.968 0.414 -1.871
H -0.308 -0.002 -2.311
H -1.870 -1.671 -1.031
H 0.494 -2.065 1.858
H 1.967 -1.566 1.022
H -0.486 0.098 1.699
H 1.164 0.330 2.233

18
C1CCNSCC1 conformer 4, 2.16 kcal/mol
C 0.368 -1.050 0.742
C -0.943 -0.284 0.950
C -1.745 -0.031 -0.322
N -1.102 0.958 -1.183
S 0.326 0.438 -1.977
C 1.475 0.850 -0.656
C 1.613 -0.213 0.440
H 0.584 -1.629 1.641
H 0.223 -1.775 -0.061
H -0.758 0.670 1.449
H -1.582 -0.870 1.615
H -2.721 0.379 -0.053
H -1.909 -0.984 -0.838
H -1.734 1.317 -1.885
H 1.109 1.795 -0.256
H 2.441 1.038 -1.126
H 2.415 -0.901 0.168
H 1.938 0.293 1.353

**CS[C@]12CC[C@]13O[C@H](/N=C/c1cccc4scnc14)OC[C@]3(Cl)O2**

| conformer | shape | relative energy (kcal/mol) |
| --- | --- | --- |
| 1 | C1-S2-C3-C4 -173°; O7-C8-N9-C10 112°; N9-C10-C11-C12 8° | 0.00 |
| 2 | C1-S2-C3-C4 57°; O7-C8-N9-C10 -130°; N9-C10-C11-C12 1° | 1.83 |
| 3 | C1-S2-C3-C4 -56°; O7-C8-N9-C10 36°; N9-C10-C11-C12 -1° | 2.22 |
| 4 | C1-S2-C3-C4 40°; O7-C8-N9-C10 34°; N9-C10-C11-C12 3° | 2.61 |
| 5 | C1-S2-C3-C4 171°; O7-C8-N9-C10 107°; N9-C10-C11-C12 -2° | 2.66 |

**CS[C@]12CC[C@]13O[C@H](/N=C/c1cccc4scnc14)OC[C@@]3(Cl)O2**

| conformer | shape | relative energy (kcal/mol) |
| --- | --- | --- |
| 1 | C1-S2-C3-C4 -47°; O7-C8-N9-C10 -62°; N9-C10-C11-C12 -2°; C5 on C6 axial; C3 on C6 equatorial; N9 on C8 equatorial; Cl23 on C22 axial; O24 on C22 equatorial | 0.00 |
| 2 | C1-S2-C3-C4 62°; O7-C8-N9-C10 -131°; N9-C10-C11-C12 -3°; C5 on C6 axial; C3 on C6 equatorial; N9 on C8 equatorial; Cl23 on C22 axial; O24 on C22 equatorial | 0.43 |
| 3 | C1-S2-C3-C4 -47°; O7-C8-N9-C10 120°; N9-C10-C11-C12 -1°; C5 on C6 axial; C3 on C6 equatorial; N9 on C8 equatorial; Cl23 on C22 axial; O24 on C22 equatorial | 0.69 |
| 4 | C1-S2-C3-C4 62°; O7-C8-N9-C10 -61°; N9-C10-C11-C12 0°; C5 on C6 axial; C3 on C6 equatorial; N9 on C8 equatorial; Cl23 on C22 axial; O24 on C22 equatorial | 0.89 |

**CS[C@]12CC[C@]13O[C@H](/N=C\c1cccc4scnc14)OC[C@]3(Cl)O2**

| conformer | shape | relative energy (kcal/mol) |
| --- | --- | --- |
| 1 | C1-S2-C3-C4 -170°; O7-C8-N9-C10 23°; N9-C10-C11-C12 -128° | 0.00 |
| 2 | C1-S2-C3-C4 177°; O7-C8-N9-C10 140°; N9-C10-C11-C12 42° | 0.81 |
| 3 | C1-S2-C3-C4 -180°; O7-C8-N9-C10 7°; N9-C10-C11-C12 59° | 2.39 |
| 4 | C1-S2-C3-C4 -55°; O7-C8-N9-C10 92°; N9-C10-C11-C12 -42° | 2.80 |
| 5 | C1-S2-C3-C4 -55°; O7-C8-N9-C10 26°; N9-C10-C11-C12 -129° | 3.07 |

**CS(=O)(=O)c1cc(CCO)n[nH]1**

| conformer | shape | relative energy (kcal/mol) |
| --- | --- | --- |
| 1 | C1-S2-C5-C6 -77°; C6-C7-C8-C9 -160°; C7-C8-C9-O10 -67°; C8-C9-O10-H21 64°; hydrogen bond O10-H···N11 2.12 Å | 0.00 |
| 2 | C1-S2-C5-C6 -78°; C6-C7-C8-C9 137°; C7-C8-C9-O10 69°; C8-C9-O10-H21 -54°; hydrogen bond O10-H···N11 2.09 Å | 0.19 |
| 3 | C1-S2-C5-C6 -77°; C6-C7-C8-C9 -85°; C7-C8-C9-O10 62°; C8-C9-O10-H21 -70° | 1.24 |
| 4 | C1-S2-C5-C6 -76°; C6-C7-C8-C9 75°; C7-C8-C9-O10 -64°; C8-C9-O10-H21 180° | 1.56 |
| 5 | C1-S2-C5-C6 -79°; C6-C7-C8-C9 102°; C7-C8-C9-O10 -177°; C8-C9-O10-H21 -67° | 2.31 |